## Geometry (calculated, gas phase, Å, at the energy minimum)

27
C11H13NOS
H 4.112 -0.532 -1.570
C -4.203 -0.001 0.820
H 2.443 -0.769 -0.247
H 0.059 -2.066 0.993
C 1.571 -0.929 2.130
S -2.618 -0.591 1.086
H 4.123 1.100 -2.267
H 2.329 -0.182 1.944
H 1.921 -1.827 2.615
C -1.956 0.395 -0.174
C 0.480 -0.233 -0.114
C -0.584 0.406 -0.639
C 2.157 0.401 -1.873
O 1.440 1.110 -2.554
H -5.138 1.417 -0.511
C -4.237 0.920 -0.188
H -5.018 -0.357 1.426
C 3.598 0.147 -2.247
H 0.040 0.636 2.471
C -2.958 1.139 -0.757
H -0.423 0.979 -1.540
N 1.750 -0.222 -0.724
H -2.765 1.813 -1.579
C 0.196 -0.433 2.461
H 3.621 -0.265 -3.254
C 0.453 -1.065 1.121
H -0.393 -0.990 3.172

Structure: CC(=O)N/C(=C/c1cccs1)C1CC1